## Isomers (calculated, isolated molecules, 298.15 K)

### C12H13ClO3S (±0.3 kcal/mol)

isomer: relative enthalpy (kcal/mol)
C#C[C@H]1S[C@H](Cl)[C@](C#C)(C(=O)O)C[C@@]1(C)CO: 0.0
C#C[C@H]1S[C@@H](Cl)[C@@](C#C)(C(=O)O)C[C@]1(C)CO: 2.3
C#C[C@H]1S[C@@H](Cl)[C@](C#C)(C(=O)O)C[C@@]1(C)CO: 2.3
C#C[C@H]1S[C@@H](Cl)[C@@](C#C)(C(=O)O)C[C@@]1(C)CO: 3.6

### C9H12N2O2S2 (±0.2 kcal/mol)

CS(=O)(=O)[C@H]1CS[C@@H](N)c2cccnc21: 0.0
CS(=O)(=O)[C@H]1CS[C@H](N)c2cccnc21: 1.3

### C8H4F4N2 (±0.6 kcal/mol)

Fc1nc2ccc(C(F)(F)F)cc2[nH]1: 0.0
Fc1ccc2nc(C(F)(F)F)[nH]c2c1: 4.5

### C3H7NO2 (±0.16 kcal/mol)

C/N=C(\O)CO: 0.0
C/N=C(/O)CO: 2.5